**Bond dissociation enthalpies of CCc1ccc(S)s1 (calculated, isolated molecules, 298.15 K, machine-learned potential, ±0.5 kcal/mol)**

| bond | radicals formed | bond dissociation enthalpy (kcal/mol) |
| --- | --- | --- |
| C-C | [CH3] + [CH2]c1ccc(S)s1 | 74.5 |
| C-C | [CH2]C + Sc1cc[c]s1 | 106.7 |
| C-S | CCc1cc[c]s1 + [SH] | 92.0 |
| C-H | [CH2]Cc1ccc(S)s1 + [H] | 101.7 |
| C-H | C[CH]c1ccc(S)s1 + [H] | 83.7 |
| C-H | CCc1[c]cc(S)s1 + [H] | 115.1 |
| C-H | CCc1c[c]c(S)s1 + [H] | 116.0 |
| S-H | CCc1ccc([S])s1 + [H] | 73.6 |